Computed conformers of CCO[C@@]1(C#Cn2cnc(C)n2)CCSC[C@]1(Cl)[P@@](C)CC (gas phase, atoms numbered as in the SMILES, hydrogens last, ±0.4 kJ/mol):

{"conformer": "1", "shape": "C1-C2-O3-C4 171°; C2-O3-C4-C5 -59°; C16-C17-P19-C20 60°; C17-P19-C21-C22 -51°; O3 on C4 axial; C5 on C4 equatorial; Cl18 on C17 equatorial; P19 on C17 axial", "energy_above_the_lowest_kj_per_mol": 0.00}
{"conformer": "2", "shape": "C1-C2-O3-C4 -93°; C2-O3-C4-C5 14°; C16-C17-P19-C20 -74°; C17-P19-C21-C22 172°; O3 on C4 axial; C5 on C4 equatorial; Cl18 on C17 equatorial; P19 on C17 axial", "energy_above_the_lowest_kj_per_mol": 2.31}
{"conformer": "3", "shape": "C1-C2-O3-C4 166°; C2-O3-C4-C5 -56°; C16-C17-P19-C20 -78°; C17-P19-C21-C22 75°; O3 on C4 axial; C5 on C4 equatorial; Cl18 on C17 equatorial; P19 on C17 axial", "energy_above_the_lowest_kj_per_mol": 2.58}
{"conformer": "4", "shape": "C1-C2-O3-C4 175°; C2-O3-C4-C5 -54°; C16-C17-P19-C20 -28°; C17-P19-C21-C22 -53°; O3 on C4 axial; C5 on C4 equatorial; Cl18 on C17 equatorial; P19 on C17 axial", "energy_above_the_lowest_kj_per_mol": 10.29}
{"conformer": "5", "shape": "C1-C2-O3-C4 -170°; C2-O3-C4-C5 -42°; C16-C17-P19-C20 80°; C17-P19-C21-C22 -60°", "energy_above_the_lowest_kj_per_mol": 20.76}